Bond dissociation enthalpy by substituent, computed (gas phase, 298.15 K, ±0.5 kcal/mol)

substituent: molecule; product; bond dissociation enthalpy (kcal/mol)
methoxy: COc1cc(CN)n[nH]1; COc1[c]c(CN)n[nH]1 + [H]; 120.6
methyl: Cc1cc(CN)n[nH]1; Cc1[c]c(CN)n[nH]1 + [H]; 120.2
carbamoyl: NCc1cc(C(N)=O)[nH]n1; NCc1[c]c(C(N)=O)[nH]n1 + [H]; 120.3
vinyl: C=Cc1cc(CN)n[nH]1; C=Cc1[c]c(CN)n[nH]1 + [H]; 120.4
trifluoromethyl: NCc1cc(C(F)(F)F)[nH]n1; NCc1[c]c(C(F)(F)F)[nH]n1 + [H]; 121.7

chloro: NCC(CCl)c1ccc(C(F)(F)F)cc1; N[CH]C(CCl)c1ccc(C(F)(F)F)cc1 + [H]; 91.4
fluoro: NCC(CF)c1ccc(C(F)(F)F)cc1; N[CH]C(CF)c1ccc(C(F)(F)F)cc1 + [H]; 91.4
ethyl: CCCC(CN)c1ccc(C(F)(F)F)cc1; CCCC([CH]N)c1ccc(C(F)(F)F)cc1 + [H]; 91.6
fluoromethyl: NCC(CCF)c1ccc(C(F)(F)F)cc1; N[CH]C(CCF)c1ccc(C(F)(F)F)cc1 + [H]; 93.2
ethynyl: C#CCC(CN)c1ccc(C(F)(F)F)cc1; C#CCC([CH]N)c1ccc(C(F)(F)F)cc1 + [H]; 91.4

ethyl: CCCC(N)CC(N)=O; CC[CH]C(N)CC(N)=O + [H]; 99.7
methoxy: COCC(N)CC(N)=O; CO[CH]C(N)CC(N)=O + [H]; 96.1
ethynyl: C#CCC(N)CC(N)=O; C#C[CH]C(N)CC(N)=O + [H]; 90.1
cyclopropyl: NC(=O)CC(N)CC1CC1; NC(=O)CC(N)[CH]C1CC1 + [H]; 98.3
isopropyl: CC(C)CC(N)CC(N)=O; CC(C)[CH]C(N)CC(N)=O + [H]; 99.6